# Conformers (computed, gas phase, atoms numbered as in the SMILES, hydrogens last, ±0.4 kJ/mol)

## N#C[C@@](O)(CCCO)[C@@H]1CO1

| conformer | shape | energy above the lowest (kJ/mol) |
| --- | --- | --- |
| 1 | C2-C3-O4-H12 69°; C2-C3-C5-C6 -52°; C3-C5-C6-C7 -75°; C5-C6-C7-O8 72°; C6-C7-O8-H19 176°; hydrogen bond O4-H···O8 1.76 Å | 0.0 |
| 2 | C2-C3-O4-H12 -77°; C2-C3-C5-C6 -47°; C3-C5-C6-C7 -55°; C5-C6-C7-O8 -52°; C6-C7-O8-H19 82°; hydrogen bond O4-H···O11 2.13 Å; hydrogen bond O8-H···O4 2.12 Å | 1.2 |
| 3 | C2-C3-O4-H12 -75°; C2-C3-C5-C6 -61°; C3-C5-C6-C7 178°; C5-C6-C7-O8 -60°; C6-C7-O8-H19 -68°; hydrogen bond O4-H···O11 2.19 Å | 4.2 |
| 4 | C2-C3-O4-H12 -76°; C2-C3-C5-C6 173°; C3-C5-C6-C7 78°; C5-C6-C7-O8 -76°; C6-C7-O8-H19 63°; hydrogen bond O4-H···O11 2.14 Å; hydrogen bond O8-H···O4 1.89 Å | 4.7 |
| 5 | C2-C3-O4-H12 100°; C2-C3-C5-C6 -45°; C3-C5-C6-C7 -48°; C5-C6-C7-O8 -46°; C6-C7-O8-H19 -61°; hydrogen bond O4-H···O8 1.84 Å | 5.4 |

## N#C[C@@](O)(CCCO)[C@H]1CO1

| conformer | shape | energy above the lowest (kJ/mol) |
| --- | --- | --- |
| 1 | C2-C3-O4-H12 170°; C2-C3-C5-C6 167°; C3-C5-C6-C7 70°; C5-C6-C7-O8 -66°; C6-C7-O8-H19 -44°; hydrogen bond O4-H···O8 1.73 Å; hydrogen bond O8-H···O11 2.01 Å | 0.0 |
| 2 | C2-C3-O4-H12 114°; C2-C3-C5-C6 -48°; C3-C5-C6-C7 -50°; C5-C6-C7-O8 -48°; C6-C7-O8-H19 -171°; hydrogen bond O4-H···O8 1.86 Å | 12.2 |
| 3 | C2-C3-O4-H12 66°; C2-C3-C5-C6 -52°; C3-C5-C6-C7 -73°; C5-C6-C7-O8 74°; C6-C7-O8-H19 176°; hydrogen bond O4-H···O8 1.77 Å | 15.4 |
| 4 | C2-C3-O4-H12 -157°; C2-C3-C5-C6 -62°; C3-C5-C6-C7 179°; C5-C6-C7-O8 -60°; C6-C7-O8-H19 -68°; hydrogen bond O4-H···O11 2.11 Å | 16.3 |
| 5 | C2-C3-O4-H12 -149°; C2-C3-C5-C6 180°; C3-C5-C6-C7 -178°; C5-C6-C7-O8 63°; C6-C7-O8-H19 -178°; hydrogen bond O4-H···O11 2.05 Å | 17.7 |

## N#C[C@@](O)(CCCO)Oc1ccccc1

| conformer | shape | energy above the lowest (kJ/mol) |
| --- | --- | --- |
| 1 | C2-C3-O4-H16 -52°; C2-C3-C5-C6 -167°; C3-C5-C6-C7 -58°; C5-C6-C7-O8 -51°; C6-C7-O8-H23 78° | 0.0 |
| 2 | C2-C3-O4-H16 171°; C2-C3-C5-C6 48°; C3-C5-C6-C7 55°; C5-C6-C7-O8 53°; C6-C7-O8-H23 -75° | 2.2 |
| 3 | C2-C3-O4-H16 -55°; C2-C3-C5-C6 -178°; C3-C5-C6-C7 -178°; C5-C6-C7-O8 -61°; C6-C7-O8-H23 179° | 3.1 |
| 4 | C2-C3-O4-H16 -54°; C2-C3-C5-C6 -179°; C3-C5-C6-C7 176°; C5-C6-C7-O8 -60°; C6-C7-O8-H23 -66° | 3.6 |
| 5 | C2-C3-O4-H16 171°; C2-C3-C5-C6 -59°; C3-C5-C6-C7 -175°; C5-C6-C7-O8 62°; C6-C7-O8-H23 -179° | 5.0 |

## N#C[C@@](O)(CCCO)[N+](=O)[O-]

| conformer | shape | energy above the lowest (kJ/mol) |
| --- | --- | --- |
| 1 | C2-C3-O4-H12 139°; C2-C3-C5-C6 163°; C3-C5-C6-C7 52°; C5-C6-C7-O8 41°; C6-C7-O8-H19 170°; hydrogen bond O4-H···O8 1.78 Å | 0.0 |
| 2 | C2-C3-O4-H12 139°; C2-C3-C5-C6 -59°; C3-C5-C6-C7 -55°; C5-C6-C7-O8 -43°; C6-C7-O8-H19 -169°; hydrogen bond O4-H···O8 1.90 Å | 0.4 |
| 3 | C2-C3-O4-H12 -170°; C2-C3-C5-C6 -164°; C3-C5-C6-C7 -58°; C5-C6-C7-O8 74°; C6-C7-O8-H19 -163°; hydrogen bond O4-H···O8 1.86 Å | 2.2 |
| 4 | C2-C3-O4-H12 -81°; C2-C3-C5-C6 176°; C3-C5-C6-C7 177°; C5-C6-C7-O8 60°; C6-C7-O8-H19 179°; hydrogen bond O4-H···O10 2.05 Å | 4.6 |
| 5 | C2-C3-O4-H12 -79°; C2-C3-C5-C6 -64°; C3-C5-C6-C7 -177°; C5-C6-C7-O8 60°; C6-C7-O8-H19 70° | 5.7 |

## N#C[C@@](O)(CCCO)c1ccc(N)cc1

| conformer | shape | energy above the lowest (kJ/mol) |
| --- | --- | --- |
| 1 | C2-C3-O4-H16 55°; C2-C3-C5-C6 -77°; C3-C5-C6-C7 54°; C5-C6-C7-O8 -78°; C6-C7-O8-H23 136°; hydrogen bond O4-H···O8 1.90 Å | 0.0 |
| 2 | C2-C3-O4-H16 -69°; C2-C3-C5-C6 -46°; C3-C5-C6-C7 -56°; C5-C6-C7-O8 -51°; C6-C7-O8-H23 80°; hydrogen bond O8-H···O4 2.11 Å | 5.8 |
| 3 | C2-C3-O4-H16 -69°; C2-C3-C5-C6 -59°; C3-C5-C6-C7 -177°; C5-C6-C7-O8 -60°; C6-C7-O8-H23 -177° | 9.6 |
| 4 | C2-C3-O4-H16 -71°; C2-C3-C5-C6 -52°; C3-C5-C6-C7 -75°; C5-C6-C7-O8 81°; C6-C7-O8-H23 -61°; hydrogen bond O8-H···O4 1.89 Å | 9.8 |

## N#C[C@@](O)(CCCl)c1ccc(Cl)cc1

| conformer | shape | energy above the lowest (kJ/mol) |
| --- | --- | --- |
| 1 | C2-C3-O4-H15 74°; C2-C3-C5-C6 -48°; C3-C5-C6-Cl7 -66°; C2-C3-C8-C9 142° | 0.0 |
| 2 | C2-C3-O4-H15 -66°; C2-C3-C5-C6 -59°; C3-C5-C6-Cl7 -179°; C2-C3-C8-C9 160° | 0.2 |
| 3 | C2-C3-O4-H15 -68°; C2-C3-C5-C6 61°; C3-C5-C6-Cl7 180°; C2-C3-C8-C9 -13° | 2.0 |
| 4 | C2-C3-O4-H15 -59°; C2-C3-C5-C6 -178°; C3-C5-C6-Cl7 179°; C2-C3-C8-C9 144° | 3.9 |
| 5 | C2-C3-O4-H15 65°; C2-C3-C5-C6 61°; C3-C5-C6-Cl7 -179°; C2-C3-C8-C9 -19° | 6.4 |